**Computed reaction thermochemistry (gas phase, 298.15 K, machine-learned potential, ±3 kJ/mol)**

{"reaction": "O=CC(=O)C(O)C(F)(F)F + hydrogen, [H][H] ⇌ O=C(CO)C(O)C(F)(F)F", "heat_of_reaction_kj_per_mol": -105.9, "gibbs_energy_of_reaction_kj_per_mol": -68.9}
{"reaction": "CCF + O=C(CO)CO ⇌ O=C(CO)C(O)CF + methane, C", "heat_of_reaction_kj_per_mol": -15.8, "gibbs_energy_of_reaction_kj_per_mol": -6.7}
{"reaction": "OCC(O)C(O)Cc1ccccc1 ⇌ O=C(CO)C(O)Cc1ccccc1 + hydrogen, [H][H]", "heat_of_reaction_kj_per_mol": 70.5, "gibbs_energy_of_reaction_kj_per_mol": 33.4}
{"reaction": "COC(O)(CO)C(O)OC(F)(F)F ⇌ O=C(CO)C(O)OC(F)(F)F + methanol, CO", "heat_of_reaction_kj_per_mol": 52.0, "gibbs_energy_of_reaction_kj_per_mol": -6.2}
{"reaction": "O=C(CO)C(O)c1ccc(C(F)(F)F)cc1[N+](=O)[O-] + water, O ⇌ O=C(CO)C(O)c1ccc(C(F)(F)F)cc1 + nitric acid, O[N+](=O)[O-]", "heat_of_reaction_kj_per_mol": 107.1, "gibbs_energy_of_reaction_kj_per_mol": 98.0}
{"reaction": "O=CC(=O)C(O)c1cccs1 + hydrogen, [H][H] ⇌ O=C(CO)C(O)c1cccs1", "heat_of_reaction_kj_per_mol": -104.8, "gibbs_energy_of_reaction_kj_per_mol": -67.8}